# Calculated molecules in contact (gas phase, best geometry found, against the relaxed molecules far apart, from a machine-learned potential, ±0.1 kcal/mol)

pair: energy gained on contact (kcal/mol), closest contact
C/N=C/S with CF (fluoromethane): 3.1, N···H 2.64 Å
CSC#[N+][O-] with CBr (bromomethane): 4.5, O···H 2.46 Å
F/C=C/C1CC1 with CNC (dimethylamine): 4.6, H···N 2.45 Å
CSC(=O)C=O with Br (hydrogen bromide): 6.9, O···H 2.01 Å
OCC(O)CO (glycerol) with c1cc[nH]c1 (pyrrole): 7.0, O···H 2.01 Å
OC/C=C/Cl with C1CO1 (ethylene oxide): 7.6, H···O 1.88 Å
CNC(C)=O (N-methylacetamide) with c1ccc2[nH]ccc2c1 (indole): 9.9, O···H 1.92 Å
N/C=C/C[SiH3] with F (hydrogen fluoride): 10.7, N···H 1.72 Å